# Bond lengths and angles (computed, isolated molecules, atoms numbered as in the SMILES, hydrogens last)

## C(=C/[C@@H]1CCC[C@@H]2CSC[C@@H]21)/c1nsc2c1SCCCCC2

| bond | length (Å) |
| --- | --- |
| C1=C2 | 1.342 |
| C2-C3 | 1.498 |
| C3-C4 | 1.530 |
| C4-C5 | 1.524 |
| C5-C6 | 1.524 |
| C6-C7 | 1.526 |
| C7-C8 | 1.524 |
| C8-S9 | 1.826 |
| S9-C10 | 1.822 |
| C10-C11 | 1.530 |
| C1-C12 | 1.461 |
| C12:N13 | 1.327 |
| N13:S14 | 1.646 |
| S14:C15 | 1.702 |
| C15:C16 | 1.375 |
| C16-S17 | 1.754 |
| S17-C18 | 1.821 |
| C18-C19 | 1.522 |
| C19-C20 | 1.538 |
| C20-C21 | 1.530 |
| C21-C22 | 1.535 |
| C11-C3 | 1.540 |
| C16:C12 | 1.435 |
| C11-C7 | 1.532 |
| C22-C15 | 1.495 |
| C1-H23 | 1.083 |
| C2-H24 | 1.086 |
| C3-H25 | 1.092 |
| C4-H26 | 1.094 |
| C4-H27 | 1.092 |
| C5-H28 | 1.094 |
| C5-H29 | 1.091 |
| C6-H30 | 1.092 |
| C6-H31 | 1.094 |
| C7-H32 | 1.095 |
| C8-H33 | 1.089 |
| C8-H34 | 1.089 |
| C10-H35 | 1.087 |
| C10-H36 | 1.089 |
| C11-H37 | 1.092 |
| C18-H38 | 1.090 |
| C18-H39 | 1.091 |
| C19-H40 | 1.092 |
| C19-H41 | 1.092 |
| C20-H42 | 1.093 |
| C20-H43 | 1.091 |
| C21-H44 | 1.092 |
| C21-H45 | 1.093 |
| C22-H46 | 1.091 |
| C22-H47 | 1.091 |

| angle | value (degrees) |
| --- | --- |
| C2-C1-C12 | 127.5 |
| C1-C2-C3 | 127.9 |
| C2-C3-C4 | 111.0 |
| C2-C3-C11 | 110.9 |
| C4-C3-C11 | 111.8 |
| C3-C4-C5 | 111.3 |
| C4-C5-C6 | 111.0 |
| C5-C6-C7 | 111.2 |
| C6-C7-C8 | 112.4 |
| C6-C7-C11 | 111.6 |
| C8-C7-C11 | 105.6 |
| C7-C8-S9 | 106.4 |
| C8-S9-C10 | 94.1 |
| S9-C10-C11 | 106.4 |

## O[C@@H]1C[C@@H](C2CC2)CO1

| bond | length (Å) |
| --- | --- |
| O1-C2 | 1.410 |
| C2-C3 | 1.512 |
| C3-C4 | 1.529 |
| C4-C5 | 1.500 |
| C5-C6 | 1.501 |
| C6-C7 | 1.505 |
| C4-C8 | 1.529 |
| C8-O9 | 1.435 |
| O9-C2 | 1.407 |
| C7-C5 | 1.503 |
| O1-H10 | 0.960 |
| C2-H11 | 1.090 |
| C3-H12 | 1.086 |
| C3-H13 | 1.091 |
| C4-H14 | 1.092 |
| C5-H15 | 1.084 |
| C6-H16 | 1.080 |
| C6-H17 | 1.079 |
| C7-H18 | 1.079 |
| C7-H19 | 1.080 |
| C8-H20 | 1.089 |
| C8-H21 | 1.092 |

| angle | value (degrees) |
| --- | --- |
| O1-C2-C3 | 107.5 |
| O1-C2-O9 | 111.4 |
| C3-C2-O9 | 105.8 |
| C2-C3-C4 | 101.4 |
| C3-C4-C5 | 114.8 |
| C3-C4-C8 | 101.4 |
| C5-C4-C8 | 113.8 |
| C4-C5-C6 | 119.2 |
| C4-C5-C7 | 119.6 |
| C6-C5-C7 | 60.1 |
| C5-C6-C7 | 60.0 |
| C6-C7-C5 | 59.9 |
| C4-C8-O9 | 106.8 |
| C8-O9-C2 | 109.6 |